Vibrations, calculated (isolated molecules, harmonic):

c1cnc2nnc(NC[C@@]34CCCC[C@@H]3CCC4)cc2c1, C17H22N4:

Harmonic vibrations (cm^-1): 24, 33, 44, 84, 92, 123, 147, 175, 184, 225, 256, 290, 306, 341, 354, 377, 410, 431, 438, 462, 464, 485, 497, 540, 556, 574, 583, 615, 623, 699, 708, 724, 764, 773, 787, 795, 817, 820, 845, 863, 872, 884, 904, 916, 926, 952, 957, 973, 977, 989, 998, 1012, 1033, 1039, 1060, 1075, 1091, 1103, 1113, 1120, 1159, 1163, 1174, 1177, 1219, 1226, 1238, 1251, 1256, 1269, 1284, 1299, 1307, 1313, 1317, 1326, 1338, 1346, 1349, 1374, 1378, 1386, 1388, 1396, 1404, 1411, 1425, 1452, 1485, 1488, 1490, 1494, 1498, 1505, 1514, 1524, 1528, 1548, 1580, 1650, 1653, 3005, 3011, 3019, 3027, 3033, 3038, 3045, 3050, 3053, 3066, 3069, 3076, 3080, 3080, 3084, 3093, 3113, 3168, 3180, 3200, 3207, 3623
Zero-point energy: 10.119 eV
Entropy at 298.15 K (vibrations below 60 cm^-1 counted as 60): 552.2 J/(mol K)
Rotational constants (GHz): 0.738, 0.150, 0.144

c1cnc2nnc(OCOC[C@@H]3NCCS3)cc2c1, C12H14N4O2S:

Harmonic vibrations (cm^-1): 24, 30, 49, 77, 103, 125, 135, 175, 219, 231, 250, 278, 305, 331, 341, 425, 439, 475, 478, 493, 540, 549, 555, 614, 615, 623, 696, 710, 716, 759, 785, 799, 823, 870, 890, 901, 917, 938, 945, 968, 978, 994, 1004, 1032, 1041, 1065, 1078, 1100, 1118, 1133, 1155, 1164, 1178, 1196, 1217, 1228, 1263, 1276, 1280, 1304, 1311, 1337, 1348, 1367, 1373, 1403, 1408, 1434, 1449, 1478, 1485, 1492, 1498, 1515, 1521, 1540, 1575, 1641, 1661, 3025, 3050, 3051, 3055, 3075, 3103, 3118, 3128, 3138, 3167, 3188, 3204, 3211, 3491
Zero-point energy: 7.119 eV
Entropy at 298.15 K (vibrations below 60 cm^-1 counted as 60): 533.0 J/(mol K)
Rotational constants (GHz): 0.721, 0.207, 0.175